# Deprotonation enthalpies, calculated (isolated molecules, 298.15 K, machine-learned potential, ±0.6 kcal/mol)

## COC(=O)CC(=O)N(C)CC(F)(F)F

ion formed	atom	deprotonation enthalpy (kcal/mol)
COC(=O)[CH-]C(=O)N(C)CC(F)(F)F	C	344.5

## CC(=O)OCOC(=O)OCS(C)=O

ion formed	atom	deprotonation enthalpy (kcal/mol)
[CH2-]C(=O)OCOC(=O)OCS(C)=O	C	351.7
CC(=O)OCOC(=O)O[CH-]S(C)=O	C	360.5
[CH2-]S(=O)COC(=O)OCOC(C)=O	C	364.1